## Calculated isomers of C12H21BrN2O3S (gas phase, 298.15 K, ±0.8 kcal/mol)

{"isomer": "CC(=O)N(C/C=N\\O)[C@]1(Br)CCC[C@H](CO)CCS1", "enthalpy_above_the_lowest_of_these_kcal_per_mol": 44.4}
{"isomer": "CS(=O)(=O)[C@]12CNCC[C@H]1C[C@H]1C[C@H](O)C[C@@]1(Br)N2", "enthalpy_above_the_lowest_of_these_kcal_per_mol": 0.0}